# Calculated bonds broken and formed (gas phase, 298.15 K, bond dissociation enthalpies in kcal/mol, machine-learned potential, ±0.6 kcal/mol)

CP(C)CC(=O)Cc1ccc(Cl)cc1 + hydrogen, [H][H] → chlorobenzene, Clc1ccccc1 + CC(=O)CP(C)C; broken C-C in CP(C)CC(=O)Cc1ccc(Cl)cc1 97.9, H-H in hydrogen, [H][H] 104.1; formed C-H in chlorobenzene, Clc1ccccc1 113.4, C-H in CC(=O)CP(C)C 96.3; ΔH 202.0 - 209.7 = -7.7 kcal/mol